Calculated conformers (isolated molecules, atoms numbered as in the SMILES, hydrogens last, ±0.1 kcal/mol):

C[C@@H]1CC[C@@H](S(=O)(=O)[C@H]2CN[C@@H](C(F)F)N2)O1:

conformer  shape                                                                                         relative energy (kcal/mol)
1          C4-C5-S6-O7 65°; C5-S6-C9-C10 -68°; N11-C12-C13-F14 59°; hydrogen bond N11-H···O17 2.14 Å     0.00
2          C4-C5-S6-O7 -69°; C5-S6-C9-C10 -175°; N11-C12-C13-F14 168°; hydrogen bond N16-H···O17 2.11 Å  1.21
3          C4-C5-S6-O7 -70°; C5-S6-C9-C10 81°; N11-C12-C13-F14 -66°                                      2.52
4          C4-C5-S6-O7 -70°; C5-S6-C9-C10 76°; N11-C12-C13-F14 -74°                                      3.44
5          C4-C5-S6-O7 45°; C5-S6-C9-C10 176°; N11-C12-C13-F14 177°                                      4.32

C[C@@H]1CC[C@@H](S(=O)(=O)[C@H]2CN[C@H](C(F)F)N2)O1:

conformer  shape                                                                                      relative energy (kcal/mol)
1          C4-C5-S6-O7 59°; C5-S6-C9-C10 83°; N11-C12-C13-F14 -175°                                   0.00
2          C4-C5-S6-O7 65°; C5-S6-C9-C10 177°; N11-C12-C13-F14 75°; hydrogen bond N16-H···O17 2.20 Å  2.10
3          C4-C5-S6-O7 -72°; C5-S6-C9-C10 -82°; N11-C12-C13-F14 179°                                  2.50
4          C4-C5-S6-O7 59°; C5-S6-C9-C10 72°; N11-C12-C13-F14 -54°                                    3.01
5          C4-C5-S6-O7 58°; C5-S6-C9-C10 -81°; N11-C12-C13-F14 66°                                    3.68

C[S@@](=O)CCCC(N)=O:

conformer  shape                                                                                                                     relative energy (kcal/mol)
1          C1-S2-C4-C5 176°; S2-C4-C5-C6 65°; C4-C5-C6-C7 60°; C5-C6-C7-N8 -106°; C6-C7-N8-H19 173°; hydrogen bond N8-H···O3 2.01 Å  0.00
2          C1-S2-C4-C5 -175°; S2-C4-C5-C6 173°; C4-C5-C6-C7 66°; C5-C6-C7-N8 -167°; C6-C7-N8-H19 -8°                                 3.62

CCc1c(NCN)ccc(OC(=O)c2cnc(Br)c(C)c2)c1SC:

conformer  shape                                                                                           relative energy (kcal/mol)
1          C1-C2-C3-C4 -78°; C3-C4-N5-C6 -168°; C4-N5-C6-N7 -87°; N5-C6-N7-H33 -56°; C9-C10-O11-C12 -106°  0.00
2          C1-C2-C3-C4 -88°; C3-C4-N5-C6 170°; C4-N5-C6-N7 -174°; N5-C6-N7-H33 166°; C9-C10-O11-C12 100°   0.25
3          C1-C2-C3-C4 82°; C3-C4-N5-C6 169°; C4-N5-C6-N7 85°; N5-C6-N7-H33 56°; C9-C10-O11-C12 -101°      0.34
4          C1-C2-C3-C4 84°; C3-C4-N5-C6 -167°; C4-N5-C6-N7 174°; N5-C6-N7-H33 -66°; C9-C10-O11-C12 107°    0.41
5          C1-C2-C3-C4 -87°; C3-C4-N5-C6 167°; C4-N5-C6-N7 -174°; N5-C6-N7-H33 67°; C9-C10-O11-C12 98°     0.99

O[C@@](c1cnc2nc[nH]c2c1C#CS)(C1CCCC1)C(F)(F)F:

conformer  shape                                                                        relative energy (kcal/mol)
1          H24-O1-C2-C3 180°; O1-C2-C3-C4 -11°; O1-C2-C15-C16 55°; O1-C2-C20-F21 -173°  0.00
2          H24-O1-C2-C3 178°; O1-C2-C3-C4 -13°; O1-C2-C15-C16 -66°; O1-C2-C20-F21 -54°  0.52
3          H24-O1-C2-C3 -178°; O1-C2-C3-C4 -12°; O1-C2-C15-C16 50°; O1-C2-C20-F21 -56°  0.62
4          H24-O1-C2-C3 -50°; O1-C2-C3-C4 161°; O1-C2-C15-C16 49°; O1-C2-C20-F21 -55°   2.04

CSc1ccc(CCO)c(O)c1:

conformer  shape                                                                                                                            relative energy (kcal/mol)
1          C1-S2-C3-C4 179°; C5-C6-C7-C8 105°; C6-C7-C8-O9 72°; C7-C8-O9-H22 -162°; C6-C10-O11-H23 30°; hydrogen bond O11-H···O9 1.81 Å     0.00
2          C1-S2-C3-C4 -180°; C5-C6-C7-C8 -113°; C6-C7-C8-O9 -76°; C7-C8-O9-H22 -85°; C6-C10-O11-H23 -28°; hydrogen bond O11-H···O9 1.78 Å  1.18